Geometry, computed (isolated molecules, Å, at the energy minimum):

19
C4H7NO6S
H 0.7742 1.0483 -0.3984
O -1.9073 -0.5344 1.1744
H -0.7668 0.1671 -2.1483
O 2.0891 -0.3451 -2.0358
C -0.1862 -0.5156 -1.5330
C -0.8108 1.7279 1.8662
H -0.1344 1.2013 2.5315
S -1.3358 0.6391 0.5876
C 1.0028 -0.7372 0.7180
O 0.9840 -2.0234 0.3553
O 0.8511 -1.6376 -3.2627
O -2.0672 1.3933 -0.3861
H -0.7380 -1.4392 -1.3955
C 0.2039 0.1380 -0.2242
H -1.7254 2.0171 2.3793
N 1.0270 -0.8678 -2.3387
H 1.5047 -2.5119 1.0059
H -0.3361 2.5949 1.4164
O 1.5712 -0.3148 1.6882
SMILES: CS(=O)(=O)[C@H](C[N+](=O)[O-])C(=O)O

20
C4H10O4SSi
O 2.4102 -1.0903 -0.7299
O -0.3753 2.5885 -0.3667
C -0.6587 1.2877 -0.4848
H 1.2190 1.0370 0.5124
C 0.4411 0.4113 0.0709
O -1.6762 0.8635 -0.9686
H -0.0132 -2.2768 -1.3371
H 0.7037 -1.3482 1.2640
H -1.1087 3.0730 -0.7690
S 1.3339 -0.3404 -1.3068
C 0.1968 -1.4741 -2.0367
H 0.7175 -1.8603 -2.9101
H -1.1584 -0.9237 3.5728
H -1.7321 1.1120 2.4136
C -0.0883 -0.6264 1.0559
Si -0.6579 0.1350 2.6783
O 1.6001 0.7041 -2.2507
H -0.7057 -0.9432 -2.3231
H -0.9254 -1.1613 0.6043
H 0.4776 0.8327 3.3113
SMILES: CS(=O)(=O)[C@H](C[SiH3])C(=O)O

28
C11H11NO4S
C 0.2473 2.7572 -1.4672
H 1.8430 -4.2812 1.3791
C -1.5056 4.3501 -2.0903
H 0.9785 3.5454 -1.5709
H -1.1375 -0.8896 1.2526
C -0.1038 -1.0964 0.9714
H -3.0937 2.2337 -1.7739
C 0.1063 -0.9215 -0.5340
O 2.0156 -0.1504 1.5779
H -0.4836 -1.6793 -1.0490
O -0.8715 -3.5643 0.7322
C -2.0533 2.0161 -1.5822
C 0.6351 1.4762 -1.1000
H -2.3911 -0.0452 -1.1217
C -1.6530 0.7409 -1.2150
S 0.0840 -2.8123 1.4899
O 0.1848 0.4720 2.7158
H 1.7431 -3.3092 -0.1132
N -1.8325 5.4179 -2.3972
H 0.8486 0.9822 3.1991
C -0.3083 0.4575 -0.9720
O 0.0499 -2.8206 2.9210
H 1.1589 -1.0804 -0.7655
H 2.4284 -2.5887 1.3850
C -1.0996 3.0283 -1.7085
C 0.8287 -0.2199 1.7747
C 1.7027 -3.2825 0.9712
H 1.6785 1.2639 -0.9091
SMILES: CS(=O)(=O)[C@H](Cc1ccc(C#N)cc1)C(=O)O

27
C8H14O4S
O -0.7067 0.4404 -2.3052
O -2.9134 -2.1353 1.0328
H 3.3196 1.2852 2.4036
C 2.1492 1.5736 0.4865
H -2.6057 -2.6981 -1.6531
H -0.3821 -1.6755 -0.7736
C 1.3688 0.2664 0.2211
H -0.5960 2.6955 -2.0395
H 2.6316 2.0574 -0.3588
C 3.0282 0.7872 1.4829
H -0.5760 0.9193 0.8426
H 1.8190 -0.2813 -0.6107
O -0.4023 2.3404 -1.1623
H -2.5671 -1.0060 -2.2597
H 1.5173 2.2995 0.9975
C 1.9084 -0.2729 1.5657
H -0.4327 -1.5889 0.9964
O -2.9880 0.2226 0.2470
H 1.2117 -0.0483 2.3749
C -0.1466 0.3216 0.0381
C -0.4677 1.0051 -1.2659
H -4.0629 -1.6761 -1.5275
C -2.9754 -1.6855 -1.5179
S -2.5183 -1.1267 0.0918
C -0.7220 -1.0841 0.0761
H 3.9160 0.3856 0.9981
H 2.1933 -1.3211 1.6191
SMILES: CS(=O)(=O)C[C@H](C(=O)O)C1CCC1

22
C6H10O5S
H 2.6452 2.0634 -1.3625
H -1.6929 2.4440 -1.0803
O 0.2322 -2.1014 2.9070
C 0.5140 -1.4521 1.7662
O -2.8048 -0.3061 -0.5891
H 1.7051 2.0646 0.1582
H 0.9050 -1.1545 -0.8796
C 1.9363 1.5124 -0.7499
C -0.5315 0.4118 -0.5084
H -1.4469 -1.7019 0.9884
H -0.2944 -2.9106 0.4880
H 2.3165 0.5234 -0.5093
C -0.1512 -1.0617 -0.6238
O -2.4591 1.8662 -0.8513
O 1.4214 -0.6609 1.6759
H -0.2627 0.8251 0.4672
S 0.4334 1.3925 -1.7127
C -2.0426 0.6201 -0.6795
H 0.8770 -1.8050 3.5620
O -0.1516 2.7733 -1.6888
H -0.7295 -1.5028 -1.4329
C -0.4189 -1.8397 0.6549
SMILES: C[S@](=O)[C@H](CCC(=O)O)C(=O)O

23
C6H12O4S
S 0.9583 -2.1429 -0.1097
H -3.0782 1.6213 1.4177
H 1.8128 0.0631 -0.3397
H -1.4510 1.8617 -0.1088
C 0.8135 -0.3284 -0.1461
H 1.0547 -0.2278 1.9643
O 0.2128 1.0621 -1.9849
H 0.8181 -1.9766 -2.4942
H 0.8818 2.1619 0.8003
C 0.3167 0.1114 1.2360
C -1.2507 2.1060 0.9351
C -0.0884 0.1358 -1.2794
H 1.6343 -3.4588 -1.9289
H -1.2963 3.1931 1.0388
H 2.5106 -1.9056 -1.8976
O -2.2055 1.4830 1.7869
C 1.5393 -2.3853 -1.7889
H -1.2304 -1.3363 -0.8682
O -1.2439 -0.5140 -1.4158
C 0.1204 1.6239 1.3682
H -0.6196 -0.3960 1.4700
H 0.2439 1.8964 2.4168
O -0.4531 -2.6480 -0.0721
SMILES: C[S@](=O)[C@H](CCCO)C(=O)O